# Computed proton affinities (isolated molecules, 298.15 K, ±0.5 kcal/mol)

## Cc1cnccc1C(=O)O

ion formed: atom, proton affinity (kcal/mol)
Cc1c[nH+]ccc1C(=O)O: N, 220.7
Cc1cnccc1C(O)=[OH+]: O, 191.4

## Sc1cc(C2CC2)on1

Sc1cc(C2CC2)o[nH+]1: N, 212.4
[SH2+]c1cc(C2CC2)on1: S, 181.3

## CC(=O)OCNc1cccc(S)c1

CC(=O)OC[NH2+]c1cccc(S)c1: N, 215.1
CC(=[OH+])OCNc1cccc(S)c1: O, 204.3
CC(=O)OCNc1cccc([SH2+])c1: S, 192.6